Conformers, calculated (gas phase, atoms numbered as in the SMILES, hydrogens last, from a machine-learned potential, ±0.004 eV):

C=CO[C@@H](/C=C/[S@@](C)=O)[C@H]1CO1:

conformer	shape	energy above the lowest (eV)
1	C1-C2-O3-C4 -7°; C2-O3-C4-C5 83°; O3-C4-C5-C6 2°; C5-C6-S7-C8 -119°; O3-C4-C10-C11 97°	0.000
2	C1-C2-O3-C4 -10°; C2-O3-C4-C5 85°; O3-C4-C5-C6 2°; C5-C6-S7-C8 -119°; O3-C4-C10-C11 -16°	0.004
3	C1-C2-O3-C4 178°; C2-O3-C4-C5 157°; O3-C4-C5-C6 -3°; C5-C6-S7-C8 -118°; O3-C4-C10-C11 -20°	0.012
4	C1-C2-O3-C4 13°; C2-O3-C4-C5 145°; O3-C4-C5-C6 -3°; C5-C6-S7-C8 -118°; O3-C4-C10-C11 -25°	0.041
5	C1-C2-O3-C4 158°; C2-O3-C4-C5 161°; O3-C4-C5-C6 -3°; C5-C6-S7-C8 -118°; O3-C4-C10-C11 97°	0.042

C=CO[C@@H](/C=C/[S@](C)=O)[C@H]1CO1:

conformer	shape	energy above the lowest (eV)
1	C1-C2-O3-C4 -6°; C2-O3-C4-C5 81°; O3-C4-C5-C6 5°; C5-C6-S7-C8 118°; O3-C4-C10-C11 97°	0.000
2	C1-C2-O3-C4 -9°; C2-O3-C4-C5 84°; O3-C4-C5-C6 5°; C5-C6-S7-C8 117°; O3-C4-C10-C11 -16°	0.002
3	C1-C2-O3-C4 -4°; C2-O3-C4-C5 74°; O3-C4-C5-C6 33°; C5-C6-S7-C8 117°; O3-C4-C10-C11 -145°	0.011
4	C1-C2-O3-C4 0°; C2-O3-C4-C5 73°; O3-C4-C5-C6 -155°; C5-C6-S7-C8 117°; O3-C4-C10-C11 96°	0.014
5	C1-C2-O3-C4 177°; C2-O3-C4-C5 158°; O3-C4-C5-C6 0°; C5-C6-S7-C8 117°; O3-C4-C10-C11 -20°	0.018

C=CO[C@@H](/C=C\[S@@](C)=O)[C@H]1CO1:

conformer	shape	energy above the lowest (eV)
1	C1-C2-O3-C4 1°; C2-O3-C4-C5 158°; O3-C4-C5-C6 -139°; C5-C6-S7-C8 -131°; O3-C4-C10-C11 -164°	0.000
2	C1-C2-O3-C4 180°; C2-O3-C4-C5 158°; O3-C4-C5-C6 -155°; C5-C6-S7-C8 -125°; O3-C4-C10-C11 -24°	0.014
3	C1-C2-O3-C4 -163°; C2-O3-C4-C5 77°; O3-C4-C5-C6 -135°; C5-C6-S7-C8 -127°; O3-C4-C10-C11 -164°	0.025
4	C1-C2-O3-C4 9°; C2-O3-C4-C5 149°; O3-C4-C5-C6 -154°; C5-C6-S7-C8 -125°; O3-C4-C10-C11 -32°	0.028
5	C1-C2-O3-C4 -162°; C2-O3-C4-C5 73°; O3-C4-C5-C6 -140°; C5-C6-S7-C8 145°; O3-C4-C10-C11 -165°	0.052

C=CO[C@@H](/C=C/[S@@](C)=O)CC:

conformer	shape	energy above the lowest (eV)
1	C1-C2-O3-C4 -7°; C2-O3-C4-C5 80°; O3-C4-C5-C6 9°; C5-C6-S7-C8 -119°; O3-C4-C10-C11 176°	0.000
2	C1-C2-O3-C4 -171°; C2-O3-C4-C5 78°; O3-C4-C5-C6 5°; C5-C6-S7-C8 -119°; O3-C4-C10-C11 63°	0.006
3	C1-C2-O3-C4 -5°; C2-O3-C4-C5 80°; O3-C4-C5-C6 11°; C5-C6-S7-C8 123°; O3-C4-C10-C11 64°	0.060

C=CO[C@@H](/C=C\[S@@](C)=O)CC:

conformer	shape	energy above the lowest (eV)
1	C1-C2-O3-C4 0°; C2-O3-C4-C5 75°; O3-C4-C5-C6 -156°; C5-C6-S7-C8 -119°; O3-C4-C10-C11 -64°	0.000
2	C1-C2-O3-C4 4°; C2-O3-C4-C5 79°; O3-C4-C5-C6 -134°; C5-C6-S7-C8 128°; O3-C4-C10-C11 63°	0.013
3	C1-C2-O3-C4 -6°; C2-O3-C4-C5 83°; O3-C4-C5-C6 13°; C5-C6-S7-C8 83°; O3-C4-C10-C11 63°	0.055
4	C1-C2-O3-C4 -5°; C2-O3-C4-C5 81°; O3-C4-C5-C6 15°; C5-C6-S7-C8 81°; O3-C4-C10-C11 176°	0.084
5	C1-C2-O3-C4 -8°; C2-O3-C4-C5 84°; O3-C4-C5-C6 6°; C5-C6-S7-C8 98°; O3-C4-C10-C11 -60°	0.085

C=CO[C@@H](/C=C\[S@](C)=O)CC:

conformer	shape	energy above the lowest (eV)
1	C1-C2-O3-C4 5°; C2-O3-C4-C5 78°; O3-C4-C5-C6 -139°; C5-C6-S7-C8 126°; O3-C4-C10-C11 175°	0.000
2	C1-C2-O3-C4 3°; C2-O3-C4-C5 77°; O3-C4-C5-C6 -151°; C5-C6-S7-C8 123°; O3-C4-C10-C11 63°	0.015
3	C1-C2-O3-C4 1°; C2-O3-C4-C5 77°; O3-C4-C5-C6 -154°; C5-C6-S7-C8 125°; O3-C4-C10-C11 63°	0.016
4	C1-C2-O3-C4 0°; C2-O3-C4-C5 75°; O3-C4-C5-C6 -159°; C5-C6-S7-C8 125°; O3-C4-C10-C11 -62°	0.048
5	C1-C2-O3-C4 -1°; C2-O3-C4-C5 158°; O3-C4-C5-C6 -140°; C5-C6-S7-C8 123°; O3-C4-C10-C11 173°	0.069